## Computed enthalpies of isomers (gas phase, 298.15 K, machine-learned potential, ±0.3 kcal/mol)

### C7H7N7O2S

isomer: enthalpy above the lowest of these (kcal/mol)
NN(/C=N\c1ncsn1)c1cnc(/C=N/O)o1: 6.9
NN(/C=N\c1ncsn1)c1cnc(/C=N\O)o1: 7.1
NN(/C=N/c1ncsn1)c1cnc(/C=N\O)o1: 0.9
NN(/C=N/c1ncsn1)c1cnc(/C=N/O)o1: 0.0

### C5H8Cl2

Cl[C@@H]1CCC[C@H]1Cl: 0.0
Cl[C@@H]1CC[C@@H](Cl)C1: 0.6
C=C[C@@H](Cl)CCCl: 16.5
C=CC[C@@H](Cl)CCl: 16.6
ClC(Cl)C1CCC1: 22.6
C/C(=C\CCl)CCl: 16.1